Tautomers (computed, gas phase, 298.15 K, ±0.7 kcal/mol)

tautomer A: tautomer B, ΔH (A to B) (kcal/mol), ΔG (A to B) (kcal/mol)
- CN(CCO)C(=O)CCc1ccccc1: CN(CCO)C(O)=CCc1ccccc1, 27.2, 26.9